Reaction thermochemistry (calculated, gas phase, 298.15 K, ±0.6 kcal/mol):

reaction: type; reaction enthalpy (kcal/mol); Gibbs energy of reaction (kcal/mol)
C#CCNC(=O)CS + C = C#CC + CNC(=O)CS: exchange of groups with methane; 0.8; -0.8
C#CCNC(=O)CS + [H][H] = C=CCNC(=O)CS: hydrogenation of the C#C bond to C=C; -42.3; -33.3
C=CCSC=CC(N)=O + ClCl = C=CC(Cl)SC=CC(N)=O + Cl: chlorination of a saturated carbon; -26.4; -26.0
C=CCSC=CC(N)=O + Br = C=CCSCC(Br)C(N)=O: addition of hydrogen bromide to the C=C bond; -12.8; -0.9
CC(=O)OCSCBr + N = CC(=O)OCSCN + Br: exchange of bromine for amino; 1.7; 2.1
CC(=O)OCSCBr + Cl = CC(=O)OCSCCl + Br: exchange of bromine for chlorine; 2.4; 2.3